Electron affinities of radicals, computed (gas phase, 298.15 K, from a machine-learned potential, ±2 kJ/mol):

radical: anion, electron affinity (kJ/mol)
CS[CH]S(=O)(=O)NCN: CS[CH-]S(=O)(=O)NCN, 223
CS[CH]S(=O)(=O)NCF: CS[CH-]S(=O)(=O)NCF, 224
CSCS(=O)(=O)[N]CN: CSCS(=O)(=O)[N-]CN, 312
CSCS(=O)(=O)[N]CF: CSCS(=O)(=O)[N-]CF, 354